## Reaction energies, computed (isolated molecules, 298.15 K, ±3 kJ/mol)

| reaction | type | reaction enthalpy (kJ/mol) | ΔG (kJ/mol) |
| --- | --- | --- | --- |
| CC1=CCCS1(=O)=O + Cc1ccccc1 = O=S1(=O)CCC=C1Cc1ccccc1 + C | reverse of the exchange of groups with methane | -13 | 1 |
| O=S1(=O)CCC(Cl)C1Cc1ccccc1 = O=S1(=O)CCC=C1Cc1ccccc1 + Cl | reverse of the addition of hydrogen chloride to the C=C bond | 52 | 3 |